# Geometry and vibrations (computed, isolated molecules, Å, at the energy minimum)

## CC(C)(C)COCc1ccc([N+](=O)[O-])cc1, C12H17NO3

33
CC(C)(C)COCc1ccc([N+](=O)[O-])cc1 C12H17NO3
H 0.865 3.143 3.235
C -0.306 -2.824 -0.871
H -2.237 -0.195 -2.942
H 2.477 3.359 1.281
C 2.352 2.294 1.087
C -0.799 -1.685 -0.239
C 0.855 0.350 1.213
H 2.510 2.127 0.020
C -0.098 2.601 0.726
C -1.203 -2.065 -2.942
H -1.100 2.291 1.020
O -0.421 -0.133 1.597
H 0.228 -2.095 1.597
H 0.247 -3.558 -0.299
H -0.004 3.672 0.906
H -0.207 1.741 3.339
C -1.495 -0.734 -0.986
H 0.016 2.428 -0.346
C -0.507 -3.027 -2.230
H 1.631 -0.202 1.760
C 0.773 2.080 3.011
O -0.952 -3.276 -4.887
H -1.507 -1.806 1.774
H -1.863 0.155 -0.495
C -0.610 -1.482 1.246
O -2.035 -1.404 -4.987
C 0.961 1.837 1.516
N -1.413 -2.264 -4.381
H 1.531 1.546 3.588
H 1.013 0.183 0.140
H 3.130 1.759 1.635
C -1.702 -0.917 -2.345
H -0.130 -3.900 -2.738

Harmonic vibrations (cm^-1): 17, 28, 34, 55, 90, 127, 156, 194, 220, 262, 264, 269, 273, 322, 335, 338, 357, 410, 417, 422, 450, 487, 526, 563, 637, 659, 702, 754, 778, 810, 854, 865, 874, 938, 949, 956, 960, 966, 983, 1000, 1003, 1033, 1041, 1077, 1087, 1120, 1133, 1152, 1193, 1229, 1240, 1259, 1295, 1309, 1326, 1330, 1343, 1386, 1394, 1400, 1402, 1414, 1438, 1452, 1485, 1492, 1495, 1496, 1503, 1512, 1521, 1529, 1534, 1586, 1651, 1656, 2972, 3002, 3017, 3024, 3026, 3032, 3082, 3098, 3101, 3102, 3109, 3118, 3125, 3183, 3201, 3235, 3235
Zero-point energy: 173.7 kcal/mol
Entropy at 298.15 K (vibrations below 60 cm^-1 counted as 60): 531.9 J/(mol K)
Rotational constants (GHz): 1.164, 0.220, 0.205

## C#CCSc1snc(Br)c1F, C6H3BrFNS2

14
C#CCSc1snc(Br)c1F C6H3BrFNS2
S -1.711 1.536 0.485
H 1.595 -1.776 2.064
C -0.065 1.076 0.504
C 1.108 -1.261 1.237
C -0.084 -1.968 0.803
C -1.090 -2.510 0.423
S 0.737 0.404 1.894
F 1.684 1.076 -1.119
C -0.544 1.873 -1.603
Br -0.189 2.330 -3.378
H 1.824 -1.164 0.423
C 0.437 1.323 -0.746
H -1.972 -3.000 0.091
N -1.728 2.058 -1.077

Harmonic vibrations (cm^-1): 19, 39, 81, 112, 165, 186, 208, 269, 301, 318, 336, 378, 470, 527, 546, 621, 656, 663, 688, 709, 803, 836, 898, 969, 1013, 1133, 1203, 1266, 1391, 1421, 1467, 1576, 2179, 3071, 3124, 3461
Zero-point energy: 47.3 kcal/mol
Entropy at 298.15 K (vibrations below 60 cm^-1 counted as 60): 454.7 J/(mol K)
Rotational constants (GHz): 1.125, 0.346, 0.329

## CC(=O)O[C@@H](CCl)Cc1cccs1, C9H11ClO2S

24
CC(=O)O[C@@H](CCl)Cc1cccs1 C9H11ClO2S
C -1.510 2.302 -0.834
C 2.927 -2.453 1.885
C 0.301 -0.510 0.190
H 1.492 0.810 -0.978
H 3.049 -3.518 2.039
C -2.490 2.519 -1.843
C -2.268 1.761 -2.956
H -2.841 1.728 -3.866
H -1.802 -0.293 0.511
H 2.890 -1.935 2.842
C -0.922 -0.577 1.081
H 0.773 1.561 0.440
H 0.139 -1.231 -0.614
Cl -0.811 0.540 2.469
H -1.046 -1.577 1.480
S -0.870 0.788 -2.782
O 0.875 -3.043 0.771
H -3.317 3.206 -1.748
H -1.504 2.795 0.127
C 0.582 0.873 -0.382
C 1.656 -2.201 1.134
C -0.560 1.389 -1.198
H 3.769 -2.052 1.324
O 1.487 -0.882 0.907

Harmonic vibrations (cm^-1): 27, 42, 52, 53, 74, 91, 142, 175, 211, 262, 284, 327, 381, 457, 514, 566, 576, 617, 623, 658, 701, 712, 734, 763, 841, 861, 870, 900, 919, 956, 984, 1025, 1060, 1074, 1078, 1097, 1131, 1157, 1212, 1244, 1277, 1287, 1312, 1334, 1379, 1391, 1401, 1416, 1480, 1482, 1482, 1487, 1490, 1582, 1799, 3061, 3063, 3067, 3105, 3117, 3142, 3175, 3183, 3208, 3225, 3256
Zero-point energy: 116.7 kcal/mol
Entropy at 298.15 K (vibrations below 60 cm^-1 counted as 60): 498.2 J/(mol K)
Rotational constants (GHz): 1.075, 0.352, 0.293

## CC(=O)N(/C=N/O)[C@@]1(F)OCN[C@]1(C#C[C@@H]1CC[C@@H]1Cl)S(N)(=O)=O, C12H16ClFN4O5S

40
CC(=O)N(/C=N/O)[C@@]1(F)OCN[C@]1(C#C[C@@H]1CC[C@@H]1Cl)S(N)(=O)=O C12H16ClFN4O5S
C -1.225 -0.465 -1.819
C -1.462 3.109 0.198
H 1.316 4.310 0.877
O -1.157 0.378 -2.691
F -1.078 -2.691 -0.090
H 3.022 -3.254 -0.431
H -2.216 -0.551 0.090
N -1.448 -1.373 2.340
H 0.391 3.409 2.100
H 1.985 -3.832 0.919
H -2.065 3.070 -0.703
Cl -2.368 2.237 1.462
N 2.129 -1.070 -2.207
C -0.941 4.462 0.712
C 0.763 -1.324 0.754
C 0.015 2.642 0.089
O 0.764 -0.971 3.351
O 0.996 -3.128 -0.741
C 0.908 -1.108 -2.561
H 0.357 2.891 -0.918
N -0.130 -1.334 -1.640
H 2.635 -1.129 0.093
S 0.120 -1.815 2.404
H -3.120 0.193 -1.246
H -1.513 4.930 1.507
H 3.818 -0.849 -2.972
C 0.346 1.265 0.381
C 0.393 3.775 1.077
H -1.673 -0.657 3.014
H -2.078 -2.159 2.316
N 2.151 -1.750 0.730
C 0.585 0.104 0.604
O 2.935 -0.893 -3.344
H 0.599 -0.942 -3.584
O 0.208 -3.237 2.473
C 2.127 -3.073 0.156
C -2.452 -0.615 -0.969
H -2.928 -1.574 -1.156
C 0.117 -2.138 -0.451
H -0.825 5.157 -0.118

Harmonic vibrations (cm^-1): 16, 23, 37, 45, 69, 81, 88, 98, 101, 119, 133, 144, 154, 181, 197, 235, 243, 249, 260, 270, 278, 284, 310, 316, 328, 345, 349, 380, 393, 402, 420, 431, 445, 468, 486, 510, 522, 562, 586, 605, 613, 621, 630, 664, 702, 711, 755, 761, 809, 886, 907, 909, 931, 944, 956, 969, 985, 1003, 1010, 1018, 1055, 1061, 1065, 1070, 1085, 1099, 1103, 1124, 1149, 1186, 1198, 1200, 1220, 1233, 1249, 1265, 1272, 1275, 1280, 1293, 1298, 1314, 1340, 1373, 1418, 1421, 1426, 1443, 1480, 1481, 1494, 1501, 1505, 1536, 1580, 1703, 1743, 2318, 3061, 3070, 3076, 3092, 3106, 3140, 3148, 3156, 3159, 3171, 3174, 3197, 3530, 3548, 3673, 3849
Zero-point energy: 187.2 kcal/mol
Entropy at 298.15 K (vibrations below 60 cm^-1 counted as 60): 686.4 J/(mol K)
Rotational constants (GHz): 0.276, 0.194, 0.153

## CC(=O)N(/C=N/O)[C@@]1(F)OCN[C@]1(C#C[C@@H]1CC[C@H]1Cl)S(N)(=O)=O, C12H16ClFN4O5S

40
CC(=O)N(/C=N/O)[C@@]1(F)OCN[C@]1(C#C[C@@H]1CC[C@H]1Cl)S(N)(=O)=O C12H16ClFN4O5S
C 0.395 2.348 0.091
H 2.276 1.548 -3.244
H -3.468 1.167 -0.800
N 1.592 1.935 -0.020
C 0.363 -1.224 0.777
H -1.210 -2.348 3.383
C -0.470 1.026 -1.810
H 2.135 0.095 -1.540
C -2.901 0.566 -0.094
C -0.795 -1.385 3.104
S -0.638 -1.642 -2.803
H 1.009 0.661 -4.158
C 0.958 -0.191 3.021
O -1.567 1.656 1.544
H 0.299 -3.373 -1.781
O -1.875 -1.974 -2.182
C 0.285 -0.927 -0.390
H 0.630 0.736 2.560
O 2.455 2.830 0.629
C -1.692 1.314 0.383
H 1.090 -2.277 2.453
C 0.031 -0.617 4.163
H 1.251 -2.770 -3.039
O 0.361 1.795 -2.560
F -1.687 0.936 -2.413
H 3.273 2.330 0.689
H -2.636 -0.364 -0.594
H -0.457 0.176 4.721
H -1.562 -0.751 2.666
H 0.541 -1.298 4.842
H 0.130 3.215 0.681
N 0.316 -2.954 -2.700
Cl 2.701 -0.054 3.323
O -0.554 -1.165 -4.141
N 1.539 -0.181 -2.314
C 0.218 -0.409 -1.742
C 0.476 -1.410 2.209
N -0.671 1.655 -0.520
C 1.364 0.966 -3.178
H -3.504 0.360 0.784

Harmonic vibrations (cm^-1): 16, 28, 51, 57, 71, 84, 86, 91, 98, 118, 132, 147, 162, 188, 204, 236, 240, 244, 255, 265, 275, 305, 316, 323, 338, 345, 365, 393, 404, 407, 424, 446, 456, 464, 488, 503, 531, 564, 584, 590, 616, 625, 642, 676, 709, 744, 766, 806, 835, 891, 904, 906, 933, 940, 962, 974, 996, 1008, 1012, 1018, 1047, 1065, 1066, 1088, 1100, 1104, 1111, 1122, 1138, 1194, 1200, 1213, 1222, 1225, 1256, 1262, 1264, 1278, 1285, 1296, 1313, 1320, 1347, 1385, 1418, 1421, 1431, 1441, 1480, 1487, 1499, 1504, 1506, 1537, 1599, 1699, 1734, 2309, 3067, 3082, 3083, 3092, 3108, 3132, 3149, 3153, 3164, 3173, 3174, 3192, 3503, 3524, 3638, 3837
Zero-point energy: 187.7 kcal/mol
Entropy at 298.15 K (vibrations below 60 cm^-1 counted as 60): 683.5 J/(mol K)
Rotational constants (GHz): 0.323, 0.166, 0.156